Molecules relaxed and distorted, calculated positions (Å). Atoms in the order of the SMILES, hydrogens last

CC(C)c1ccc(OS(C)(=O)=O)cc1

Relaxed:
28
positions
C 1.215 2.523 -2.404
C 1.527 1.102 -1.939
C 1.351 0.107 -3.083
C 0.690 0.725 -0.738
C -0.701 0.630 -0.831
C -1.481 0.301 0.269
C -0.850 0.058 1.480
O -1.597 -0.221 2.632
S -2.326 -1.639 2.755
C -0.964 -2.731 2.970
O -3.059 -1.551 3.964
O -2.966 -1.951 1.524
C 0.523 0.149 1.612
C 1.286 0.483 0.497
H 1.365 3.242 -1.600
H 0.180 2.602 -2.738
H 1.858 2.800 -3.239
H 2.572 1.071 -1.621
H 1.595 -0.906 -2.766
H 0.322 0.106 -3.444
H 1.998 0.372 -3.920
H -1.190 0.817 -1.778
H -2.554 0.222 0.196
H -1.384 -3.729 3.056
H -0.439 -2.454 3.879
H -0.319 -2.665 2.098
H 0.982 -0.027 2.575
H 2.362 0.561 0.593

3872 meV higher:
28
positions
C 1.272 2.397 -2.368
C 1.458 1.114 -1.929
C 1.375 0.155 -3.159
C 0.612 0.757 -0.849
C -0.723 0.644 -0.814
C -1.450 0.266 0.357
C -0.722 -0.036 1.460
O -1.523 -0.262 2.785
S -2.283 -1.699 2.687
C -0.901 -2.774 3.015
O -3.067 -1.636 3.879
O -2.927 -2.036 1.536
C 0.513 0.115 1.521
C 1.334 0.425 0.418
H 1.427 3.231 -1.538
H 0.153 2.602 -2.715
H 1.788 2.716 -3.255
H 2.505 1.091 -1.628
H 1.669 -0.905 -2.896
H 0.405 0.123 -3.412
H 2.032 0.304 -3.945
H -1.306 0.754 -1.763
H -2.621 0.267 0.250
H -1.336 -3.696 2.954
H -0.468 -2.579 4.002
H -0.331 -2.636 2.212
H 1.008 -0.017 2.634
H 2.447 0.382 0.507

C#Cc1ccc(S(C)(=O)=O)[nH]1

389 meV higher:
18
positions
C 0.562 -4.140 0.775
C 0.642 -2.976 0.422
C 0.717 -1.674 -0.037
C 1.412 -1.093 -1.038
C 1.172 0.319 -1.040
C 0.381 0.566 0.042
S -0.354 2.002 0.678
C -1.761 2.275 -0.308
O -0.787 1.668 1.966
O 0.618 3.113 0.406
N 0.082 -0.657 0.650
H 0.527 -5.125 1.058
H 1.998 -1.608 -1.787
H 1.539 1.073 -1.720
H -1.477 2.460 -1.331
H -2.411 1.436 -0.238
H -2.234 3.185 0.081
H -0.447 -0.751 1.505

Relaxed:
18
positions
C 0.563 -4.146 0.759
C 0.634 -2.997 0.395
C 0.712 -1.648 -0.027
C 1.388 -1.078 -1.095
C 1.161 0.313 -1.050
C 0.351 0.547 0.042
S -0.341 2.008 0.672
C -1.774 2.279 -0.323
O -0.788 1.692 1.999
O 0.565 3.086 0.427
N 0.075 -0.646 0.647
H 0.508 -5.157 1.076
H 1.982 -1.619 -1.811
H 1.543 1.066 -1.716
H -1.463 2.432 -1.352
H -2.436 1.422 -0.232
H -2.250 3.175 0.072
H -0.427 -0.731 1.516

C#CCCC(=O)/N=C\[Si](C)(C)C

1956 meV higher:
27
positions
C 0.767 -4.554 -2.669
C 0.240 -3.390 -2.624
C -0.187 -2.007 -2.294
C 0.933 -1.074 -1.845
C 0.328 0.326 -1.513
O -0.704 0.695 -1.825
N 1.441 1.140 -0.962
C 1.222 1.591 0.179
Si -0.174 1.360 1.439
C -1.642 2.544 1.005
C -0.852 -0.437 1.431
C 0.523 1.784 3.076
H 1.112 -5.439 -2.887
H -0.653 -1.545 -3.277
H -1.011 -2.040 -1.579
H 1.372 -1.521 -0.839
H 1.695 -1.008 -2.527
H 1.985 2.330 0.418
H -1.955 2.357 -0.001
H -2.426 2.454 1.765
H -1.256 3.586 1.034
H -1.324 -0.726 0.416
H 0.021 -1.126 1.436
H -1.466 -0.523 2.212
H 1.416 1.107 3.374
H 0.923 2.720 3.130
H -0.191 1.655 3.935

Relaxed:
27
positions
C 0.753 -4.498 -2.730
C 0.303 -3.395 -2.547
C -0.207 -2.047 -2.310
C 0.888 -1.122 -1.794
C 0.375 0.269 -1.525
O -0.744 0.640 -1.803
N 1.347 1.136 -1.003
C 1.189 1.650 0.159
Si -0.215 1.365 1.421
C -1.604 2.538 1.026
C -0.790 -0.409 1.383
C 0.542 1.758 3.081
H 1.141 -5.472 -2.897
H -0.625 -1.641 -3.231
H -1.026 -2.088 -1.592
H 1.326 -1.510 -0.872
H 1.709 -1.050 -2.509
H 1.979 2.352 0.444
H -1.998 2.325 0.033
H -2.412 2.433 1.752
H -1.269 3.576 1.045
H -1.354 -0.634 0.479
H 0.045 -1.107 1.457
H -1.445 -0.591 2.238
H 1.364 1.081 3.314
H 0.929 2.778 3.107
H -0.201 1.666 3.875

CO[C@@H]1C[C@@H]1[SiH3]

Relaxed:
16
positions
C 1.534 -0.718 -1.623
O 1.156 -0.012 -0.458
C 0.299 -0.762 0.342
C -1.150 -0.812 -0.013
C -0.663 0.018 1.173
Si -0.685 1.870 1.054
H 2.059 -1.642 -1.367
H 0.661 -0.966 -2.231
H 2.200 -0.073 -2.187
H 0.752 -1.650 0.772
H -1.450 -0.266 -0.896
H -1.706 -1.716 0.187
H -0.872 -0.402 2.149
H 0.529 2.464 1.647
H -1.856 2.375 1.802
H -0.810 2.294 -0.352

580 meV higher:
16
positions
C 1.534 -0.722 -1.634
O 1.138 0.086 -0.486
C 0.339 -0.725 0.292
C -1.078 -0.811 -0.015
C -0.670 0.023 1.199
Si -0.673 1.848 1.028
H 2.068 -1.601 -1.376
H 0.648 -0.952 -2.201
H 2.186 -0.049 -2.241
H 0.789 -1.683 0.749
H -1.503 -0.341 -0.850
H -1.711 -1.735 0.194
H -0.799 -0.362 2.146
H 0.519 2.456 1.707
H -1.873 2.360 1.864
H -0.826 2.242 -0.302

CC/C=C/C(=O)CC(F)F

4336 meV higher:
20
positions
C 2.600 2.068 -0.258
C 2.088 1.138 0.740
C 0.919 0.264 0.622
C 0.112 0.350 -0.698
C -1.032 -0.481 -0.954
O -1.592 -0.398 -2.004
C -1.660 -1.445 0.227
C -2.832 -1.827 -0.079
F -3.255 -2.839 0.845
F -3.882 -0.898 0.100
H 3.471 2.707 0.025
H 2.610 1.695 -1.155
H 1.806 2.818 -0.506
H 2.888 0.285 1.088
H 1.950 1.620 1.636
H 0.557 -0.437 1.338
H 0.393 0.969 -1.398
H -1.593 -0.966 1.295
H -0.823 -2.273 0.185
H -3.023 -2.305 -1.219

Relaxed:
20
positions
C 2.513 2.097 -0.250
C 2.122 1.091 0.819
C 0.897 0.287 0.523
C 0.173 0.356 -0.600
C -1.021 -0.462 -0.874
O -1.585 -0.386 -1.949
C -1.520 -1.426 0.188
C -2.915 -1.907 -0.108
F -3.228 -2.922 0.745
F -3.802 -0.906 0.127
H 3.408 2.638 0.051
H 2.723 1.605 -1.199
H 1.719 2.823 -0.415
H 2.946 0.395 1.000
H 1.966 1.602 1.774
H 0.595 -0.405 1.302
H 0.442 1.025 -1.406
H -1.521 -0.967 1.176
H -0.852 -2.289 0.222
H -3.058 -2.253 -1.127

CC(=O)NC[C@@H](CN)P(C)C

8210 meV higher:
28
positions
C -2.588 -2.878 -0.566
C -1.912 -1.860 0.294
O -1.439 -1.845 1.293
N -1.694 -0.734 -0.318
C -1.026 0.456 0.185
C 0.637 0.241 -0.187
C 0.780 -0.147 -1.657
N 0.034 0.675 -2.319
P 1.348 1.757 0.421
C 3.162 1.213 0.583
C 0.969 1.948 2.011
H -2.958 -2.397 -1.613
H -2.124 -3.882 -0.514
H -3.598 -3.123 -0.046
H -2.207 -0.512 -1.320
H -1.328 0.717 1.205
H -1.353 1.349 -0.237
H 0.711 -0.589 0.621
H 1.990 -0.141 -1.566
H 0.469 -1.152 -1.440
H 0.204 1.678 -2.393
H 0.327 0.366 -3.438
H 3.695 2.099 1.186
H 2.950 0.305 1.289
H 3.492 0.639 -0.121
H -0.044 2.543 2.287
H 1.033 1.157 2.650
H 1.627 2.866 2.756

Relaxed:
28
positions
C -2.764 -2.856 -0.494
C -2.005 -1.801 0.273
O -1.590 -2.001 1.404
N -1.842 -0.614 -0.362
C -1.039 0.439 0.219
C 0.467 0.237 0.002
C 0.772 -0.195 -1.432
N 0.058 0.651 -2.392
P 1.376 1.804 0.406
C 3.049 1.112 0.721
C 0.847 2.039 2.150
H -2.998 -2.556 -1.513
H -2.175 -3.770 -0.507
H -3.692 -3.066 0.036
H -2.027 -0.551 -1.348
H -1.253 0.464 1.284
H -1.362 1.379 -0.225
H 0.811 -0.550 0.680
H 1.857 -0.206 -1.587
H 0.426 -1.221 -1.571
H 0.348 1.615 -2.273
H 0.307 0.390 -3.336
H 3.687 1.898 1.121
H 3.015 0.284 1.431
H 3.495 0.764 -0.209
H -0.171 2.424 2.191
H 0.901 1.109 2.717
H 1.501 2.776 2.615